Computed positions (Å) and forces (meV/Å, ±9), distorted molecules. Atoms in the order of the SMILES, hydrogens last

**C[S@](=O)c1ccc(Cl)s1**

Energy above the relaxed shape: 510 meV

14
positions, forces
C 0.476 2.118 -1.232 204 -485 -382
S 1.575 0.672 -0.971 -254 5379 8095
O 1.648 -0.074 -2.104 -65 -4669 -7084
C 0.448 -0.136 0.197 204 -127 -633
C -0.085 -1.353 -0.113 -52 15 141
C -0.892 -1.874 0.937 -46 -82 23
C -0.928 -1.035 2.009 -14 -47 -19
Cl -1.776 -1.266 3.474 6 2 12
S 0.010 0.392 1.776 86 76 -147
H -0.429 1.725 -1.691 -104 130 -26
H 1.011 2.767 -1.922 -56 64 -38
H 0.252 2.650 -0.308 138 -213 48
H 0.112 -1.836 -1.058 -34 -38 3
H -1.416 -2.816 0.908 -11 -3 9

**O=C(O)[C@@H]1CC[C@H](Cl)CC1**

Energy above the relaxed shape: 234 meV

21
positions, forces
O -0.710 2.922 0.754 9 4 -8
C -0.954 1.808 1.135 -29 -6 7
O -1.961 1.545 1.999 22 2 -6
C -0.224 0.553 0.735 -11 5 5
C 1.013 0.874 -0.093 21 -11 25
C 1.745 -0.404 -0.483 -145 201 -473
C 0.843 -1.396 -1.199 -270 408 -764
Cl 0.374 -0.703 -2.999 522 -774 2043
C -0.428 -1.672 -0.411 -119 200 -471
C -1.162 -0.394 -0.025 -42 10 22
H -2.376 2.395 2.192 -4 -2 -2
H 0.070 0.055 1.665 8 0 15
H 0.711 1.418 -0.988 -2 -12 -21
H 1.678 1.531 0.465 -2 0 9
H 2.117 -0.903 0.417 -31 -92 -13
H 2.609 -0.176 -1.107 3 -3 30
H 1.375 -2.322 -1.398 -72 101 -392
H -0.133 -2.207 0.497 89 -17 -33
H -1.081 -2.333 -0.982 8 6 34
H -1.523 0.107 -0.926 24 -24 -6
H -2.029 -0.634 0.588 18 1 0

**CSC1=C[C@H](Br)C1**

Energy above the relaxed shape: 151 meV

14
positions, forces
C 2.331 -0.912 0.655 -3324 -124 -1375
S 1.588 0.701 0.947 -34 3 -12
C 0.058 0.428 0.208 -28 9 -2
C -0.550 -0.599 -0.421 0 -15 -14
C -1.833 0.154 -0.575 6 2 6
Br -2.418 0.462 -2.416 2 1 1
C -1.128 1.365 0.095 7 -5 8
H 2.383 -1.111 -0.412 -68 -9 -27
H 1.757 -1.688 1.155 -63 0 -32
H 3.255 -0.880 1.033 3506 122 1446
H -0.263 -1.601 -0.699 2 11 6
H -2.709 -0.231 -0.066 -4 -3 3
H -0.983 2.211 -0.572 0 6 -6
H -1.567 1.697 1.036 -1 1 -4

**[SiH3]C1=C[C@H]([C@@H]2CO2)C1**

Energy above the relaxed shape: 165 meV

18
positions, forces
Si -1.014 0.202 3.070 -13 9 31
C -0.219 0.056 1.407 -3 -15 -15
C 0.541 0.887 0.665 10 28 3
C 0.706 -0.067 -0.498 13 -19 -9
C 0.103 0.362 -1.797 -48 -21 -15
C 0.589 -0.152 -3.075 -1573 48 -1960
O 0.929 1.168 -2.640 -6 -92 -78
C -0.172 -1.046 0.348 -16 21 -10
H -0.719 1.531 3.639 3 -9 -9
H -0.505 -0.847 3.977 3 5 -5
H -2.476 0.031 2.953 1 2 -1
H 0.908 1.892 0.828 -6 -14 2
H 1.729 -0.408 -0.667 -10 1 3
H -0.928 0.701 -1.742 -14 6 3
H -0.144 -0.196 -4.013 1694 67 2147
H 1.413 -0.855 -3.078 -54 2 -93
H 0.327 -1.966 0.647 10 -14 3
H -1.133 -1.293 -0.106 7 -3 5